## Calculated reaction enthalpies from bond strengths (isolated molecules, 298.15 K, bond dissociation enthalpies in kcal/mol, machine-learned potential, ±0.5 kcal/mol)

O=C1CCC1Cl + ClCl (chlorine) → Cl (hydrogen chloride) + O=C1CC(Cl)C1Cl; broken H-C in O=C1CCC1Cl 100.9, Cl-Cl in ClCl (chlorine) 57.8; formed H-Cl in Cl (hydrogen chloride) 103.0, C-Cl in O=C1CC(Cl)C1Cl 83.9; ΔH 158.7 - 186.9 = -28.2 kcal/mol

O=C1CCC1F + O (water) → O=C1CCC1O + F (hydrogen fluoride); broken C-F in O=C1CCC1F 103.6, O-H in O (water) 118.6; formed C-O in O=C1CCC1O 88.0, F-H in F (hydrogen fluoride) 136.3; ΔH 222.2 - 224.3 = -2.1 kcal/mol

O=C1CCC1c1cccs1 + S (hydrogen sulfide) → Sc1cccs1 (2-mercaptothiophene) + O=C1CCC1; broken C-C in O=C1CCC1c1cccs1 101.3, S-H in S (hydrogen sulfide) 90.9; formed C-S in Sc1cccs1 (2-mercaptothiophene) 91.9, C-H in O=C1CCC1 93.5; ΔH 192.2 - 185.4 = 6.8 kcal/mol

O=C1CCC1c1ccncc1 + S (hydrogen sulfide) → Sc1ccncc1 + O=C1CCC1; broken C-C in O=C1CCC1c1ccncc1 96.1, S-H in S (hydrogen sulfide) 90.9; formed C-S in Sc1ccncc1 87.6, C-H in O=C1CCC1 93.5; ΔH 187.0 - 181.1 = 5.9 kcal/mol